Conformers, computed (gas phase, atoms numbered as in the SMILES, hydrogens last, ±0.4 kJ/mol)

**C[S@@](=O)[C@@H](O)/C=C\C(=O)[C@H]1CO1**

conformer  shape                                                                                                                         ΔE (kJ/mol)
1          C1-S2-C4-O5 -71°; S2-C4-O5-H17 -36°; S2-C4-C6-C7 84°; C6-C7-C8-O9 -16°; C7-C8-C10-C11 -46°; hydrogen bond O5-H···O3 1.98 Å    0.00
2          C1-S2-C4-O5 -73°; S2-C4-O5-H17 -31°; S2-C4-C6-C7 -108°; C6-C7-C8-O9 107°; C7-C8-C10-C11 166°; hydrogen bond O5-H···O3 1.92 Å  21.00

**C[S@@](=O)[C@@H](O)/C=C\C(=O)c1ccc(F)cc1**

conformer  shape                                                                                                                       ΔE (kJ/mol)
1          C1-S2-C4-O5 -72°; S2-C4-O5-H21 -35°; S2-C4-C6-C7 84°; C6-C7-C8-O9 -18°; C7-C8-C10-C11 165°; hydrogen bond O5-H···O3 1.96 Å  0.00
2          C1-S2-C4-O5 -72°; S2-C4-O5-H21 -35°; S2-C4-C6-C7 87°; C6-C7-C8-O9 -22°; C7-C8-C10-C11 -15°; hydrogen bond O5-H···O3 1.95 Å  0.00
3          C1-S2-C4-O5 62°; S2-C4-O5-H21 78°; S2-C4-C6-C7 -78°; C6-C7-C8-O9 -21°; C7-C8-C10-C11 -20°; hydrogen bond O5-H···O9 1.71 Å   8.58

**C[S@@](=O)[C@H](O)/C=C/C(=O)c1ccc(F)cc1**

conformer  shape                                                                                                                           ΔE (kJ/mol)
1          C1-S2-C4-O5 -76°; S2-C4-O5-H21 -30°; S2-C4-C6-C7 112°; C6-C7-C8-O9 8°; C7-C8-C10-C11 16°; hydrogen bond O5-H···O3 1.91 Å        0.00
2          C1-S2-C4-O5 -159°; S2-C4-O5-H21 45°; S2-C4-C6-C7 109°; C6-C7-C8-O9 10°; C7-C8-C10-C11 -167°; hydrogen bond O5-H···O3 2.16 Å     3.48
3          C1-S2-C4-O5 -75°; S2-C4-O5-H21 -31°; S2-C4-C6-C7 109°; C6-C7-C8-O9 148°; C7-C8-C10-C11 -32°; hydrogen bond O5-H···O3 1.93 Å     7.23
4          C1-S2-C4-O5 -75°; S2-C4-O5-H21 -31°; S2-C4-C6-C7 -113°; C6-C7-C8-O9 -148°; C7-C8-C10-C11 -152°; hydrogen bond O5-H···O3 1.93 Å  7.71
5          C1-S2-C4-O5 -72°; S2-C4-O5-H21 -34°; S2-C4-C6-C7 -110°; C6-C7-C8-O9 151°; C7-C8-C10-C11 -32°; hydrogen bond O5-H···O3 1.98 Å    8.20

**C[S@@](=O)[C@@H](O)/C=C/C(=O)c1ccc([N+](=O)[O-])cc1**

conformer  shape                                                                                                                         ΔE (kJ/mol)
1          C1-S2-C4-O5 -72°; S2-C4-O5-H23 -35°; S2-C4-C6-C7 -119°; C6-C7-C8-O9 -15°; C7-C8-C10-C11 164°; hydrogen bond O5-H···O3 1.98 Å  0.00
2          C1-S2-C4-O5 -72°; S2-C4-O5-H23 -35°; S2-C4-C6-C7 92°; C6-C7-C8-O9 17°; C7-C8-C10-C11 21°; hydrogen bond O5-H···O3 2.00 Å      5.38
3          C1-S2-C4-O5 -72°; S2-C4-O5-H23 -35°; S2-C4-C6-C7 91°; C6-C7-C8-O9 3°; C7-C8-C10-C11 165°; hydrogen bond O5-H···O3 1.99 Å      6.41
4          C1-S2-C4-O5 -71°; S2-C4-O5-H23 -36°; S2-C4-C6-C7 86°; C6-C7-C8-O9 -6°; C7-C8-C10-C11 164°; hydrogen bond O5-H···O3 2.01 Å     6.48
5          C1-S2-C4-O5 -70°; S2-C4-O5-H23 -36°; S2-C4-C6-C7 -114°; C6-C7-C8-O9 -149°; C7-C8-C10-C11 34°; hydrogen bond O5-H···O3 2.00 Å  7.23